**Tautomeric equilibria, calculated (isolated molecules, 298.15 K, ±1.9 kJ/mol)**

tautomer A: tautomer B, ΔH (A to B) (kJ/mol), ΔG (A to B) (kJ/mol), B at equilibrium (%)
CSCC(O)C=C(O)OO: CSCC(O)CC(=O)OO, -99, -99, >99